## Bonds broken and formed (computed, isolated molecules, 298.15 K, bond dissociation enthalpies in kJ/mol, ±2 kJ/mol)

CNCC(C)C1CCCO1 + hydrogen fluoride (F) → CNF + CC(C)C1CCCO1; broken N-C in CNCC(C)C1CCCO1 347.9, F-H in hydrogen fluoride (F) 570.3; formed N-F in CNF 295.8, C-H in CC(C)C1CCCO1 426.0; ΔH 918.2 - 721.8 = 196.4 kJ/mol

CNCC1CCOC1 + hydrogen chloride (Cl) → CNCCl + tetrahydrofuran (C1CCOC1); broken C-C in CNCC1CCOC1 335.6, Cl-H in hydrogen chloride (Cl) 431.1; formed C-Cl in CNCCl 343.0, C-H in tetrahydrofuran (C1CCOC1) 409.2; ΔH 766.7 - 752.2 = 14.5 kJ/mol